Calculated conformers of CN(C)c1nc(CN[Si](C)(C)C)ns1 (isolated molecules, atoms numbered as in the SMILES, hydrogens last, ±0.1 kcal/mol)

conformer	shape	energy above the lowest (kcal/mol)
1	C1-N2-C4-N5 -167°; N5-C6-C7-N8 56°; C6-C7-N8-Si9 69°; C7-N8-Si9-C10 175°	0.00
2	C1-N2-C4-N5 -16°; N5-C6-C7-N8 -55°; C6-C7-N8-Si9 -71°; C7-N8-Si9-C10 -178°	0.08
3	C1-N2-C4-N5 17°; N5-C6-C7-N8 -73°; C6-C7-N8-Si9 78°; C7-N8-Si9-C10 151°	0.50
4	C1-N2-C4-N5 -167°; N5-C6-C7-N8 -75°; C6-C7-N8-Si9 78°; C7-N8-Si9-C10 -88°	0.50